Tautomeric equilibria (calculated, isolated molecules, 298.15 K, ±1.7 kJ/mol)

tautomer A: tautomer B | ΔH (A to B) (kJ/mol) | ΔG (A to B) (kJ/mol) | B at equilibrium (%)
CC1CC(F)CCC1=O: CC1=C(O)CCC(F)C1 | 39 | 37 | <1
CC1CC(F)CCC1=O: CC1CC(F)CC=C1O | 44 | 45 | <1
CC1CC(N)CCC1=O: CC1CC(N)CC=C1O | 44 | 44 | <1
CC1CC(N)CCC1=O: CC1=C(O)CCC(N)C1 | 39 | 36 | <1
CC1CC(O)CCC1=O: CC1CC(O)CC=C1O | 44 | 44 | <1
CC1CC(O)CCC1=O: CC1=C(O)CCC(O)C1 | 39 | 37 | <1
CC1CCC(=O)C(C)C1: CC1CC=C(O)C(C)C1 | 44 | 44 | <1
CC1CCC(=O)C(C)C1: CC1=C(O)CCC(C)C1 | 39 | 38 | <1
CC1CCC(=O)C(N)C1: CC1CCC(O)C(=N)C1 | 15 | 19 | <1
CC1CCC(=O)C(N)C1: CC1CCC(O)=C(N)C1 | 24 | 26 | <1
CC1CCC(=O)C(N)C1: CC1CC=C(O)C(N)C1 | 35 | 38 | <1
CC1CCC(=O)C(N)C1: CC1C=C(N)C(O)CC1 | 39 | 41 | <1
CC1CCC(=O)C(S)C1: CC1CCC(O)=C(S)C1 | 18 | 19 | <1
CC1CCC(=O)C(S)C1: CC1CCC(O)C(=S)C1 | 31 | 34 | <1
CC1CCC(=O)C(S)C1: CC1C=C(S)C(O)CC1 | 49 | 50 | <1
CC1CCC(=O)C(S)C1: CC1CC=C(O)C(S)C1 | 34 | 36 | <1